## Isomers (computed, gas phase, 298.15 K)

### C17H17N3O2 (±1.3 kJ/mol)

isomer: ΔH relative to the lowest isomer listed (kJ/mol)
- C=Cc1ccc(/C=C\c2cnccn2)c(OCC)c1C(N)=O: 14
- C=Cc1ccc(/C=C/c2cnccn2)c(OCC)c1C(N)=O: 0

### C13H14FNS (±3 kJ/mol)

- NC[C@H](Cc1cccs1)c1ccc(F)cc1: 35
- NC[C@H](Cc1ccc(F)cc1)c1cccs1: 31
- CSc1cc2ccc(CCN)cc2cc1F: 0

### C4H9NO (±0.7 kJ/mol)

- CN(C)/C=C/O: 16
- CN(C)/C=C\O: 0

### C10H12O3 (±1 kJ/mol)

- CC(=O)C/C=C/[C@H](O)c1ccco1: 3
- CC(=O)C/C=C\[C@H](O)c1ccco1: 0

### C8H6O2 (±1.9 kJ/mol)

- C#CCC(=O)CC(=O)C#C: 322
- C#CCC(=O)C(=O)C#CC: 322
- C#CC(=O)CC(=O)C#CC: 318
- C#CC(=O)/C(C=O)=C/C=C: 261
- O=CC(=O)c1ccccc1: 0

### C9H15ClO (±0.9 kJ/mol)

- C=CO[C@H](Cl)/C=C\C(C)(C)C: 18
- C=CO[C@H](Cl)/C=C/C(C)(C)C: 0

### C9H18O2 (±0.9 kJ/mol)

- C=C[C@H](O)[C@H](O)CC(C)(C)C: 0
- C=C[C@H](O)[C@@H](O)CC(C)(C)C: 0

### C3H2N6 (±1.7 kJ/mol)

- c1nnnc2nn[nH]c12: 73
- c1nnnc2n[nH]nc12: 71
- c1nnc2[nH]nnc2n1: 0